# Deprotonation enthalpy by substituent (calculated, isolated molecules, 298.15 K, from a machine-learned potential, ±2 kJ/mol)

substituent	molecule	product	deprotonation enthalpy (kJ/mol)
methoxycarbonyl	COC(=O)N1CCC(C#N)CC1	COC(=O)N1CC[C-](C#N)CC1	1537.3
methoxy	CON1CCC(C#N)CC1	CON1CC[C-](C#N)CC1	1552.9
isopropyl	CC(C)N1CCC(C#N)CC1	CC(C)N1CC[C-](C#N)CC1	1569.7
cyano	N#CC1CCN(C#N)CC1	N#C[C-]1CCN(C#N)CC1	1512.6
vinyl	C=CN1CCC(C#N)CC1	C=CN1CC[C-](C#N)CC1	1545.3
dimethylamino	CN(C)N1CCC(C#N)CC1	CN(C)N1CC[C-](C#N)CC1	1560.6
hydroxymethyl	N#CC1CCN(CO)CC1	N#C[C-]1CCN(CO)CC1	1551.2
amino	N#CC1CCN(N)CC1	N#C[C-]1CCN(N)CC1	1555.6
H	N#CC1CCNCC1	N#C[C-]1CCNCC1	1560.5
cyclopropyl	N#CC1CCN(C2CC2)CC1	N#C[C-]1CCN(C2CC2)CC1	1561.3
methyl	CN1CCC(C#N)CC1	CN1CC[C-](C#N)CC1	1562.5
acetamido	CC(=O)NN1CCC(C#N)CC1	CC(=O)NN1CC[C-](C#N)CC1	1525.6
chloro	N#CC1CCN(Cl)CC1	N#C[C-]1CCN(Cl)CC1	1535.5
nitro	N#CC1CCN([N+](=O)[O-])CC1	N#C[C-]1CCN([N+](=O)[O-])CC1	1513.0
acetoxy	CC(=O)ON1CCC(C#N)CC1	CC(=O)ON1CC[C-](C#N)CC1	1530.6
carboxy	N#CC1CCN(C(=O)O)CC1	N#C[C-]1CCN(C(=O)O)CC1	1533.5
phenyl	N#CC1CCN(c2ccccc2)CC1	N#C[C-]1CCN(c2ccccc2)CC1	1544.9
aminomethyl	N#CC1CCN(CN)CC1	N#C[C-]1CCN(CN)CC1	1555.4
hydroxy	N#CC1CCN(O)CC1	N#C[C-]1CCN(O)CC1	1553.0
tert-butyl	CC(C)(C)N1CCC(C#N)CC1	CC(C)(C)N1CC[C-](C#N)CC1	1566.6
carbamoyl	N#CC1CCN(C(N)=O)CC1	N#C[C-]1CCN(C(N)=O)CC1	1533.1
formyl	N#CC1CCN(C=O)CC1	N#C[C-]1CCN(C=O)CC1	1525.4
methylthio	CSN1CCC(C#N)CC1	CSN1CC[C-](C#N)CC1	1547.0
bromo	N#CC1CCN(Br)CC1	N#C[C-]1CCN(Br)CC1	1531.7
fluoro	N#CC1CCN(F)CC1	N#C[C-]1CCN(F)CC1	1534.0
methylsulfonyl	CS(=O)(=O)N1CCC(C#N)CC1	CS(=O)(=O)N1CC[C-](C#N)CC1	1519.4
acetyl	CC(=O)N1CCC(C#N)CC1	CC(=O)N1CC[C-](C#N)CC1	1533.7
ethynyl	C#CN1CCC(C#N)CC1	C#CN1CC[C-](C#N)CC1	1537.4
trifluoromethyl	N#CC1CCN(C(F)(F)F)CC1	N#C[C-]1CCN(C(F)(F)F)CC1	1530.9
ethyl	CCN1CCC(C#N)CC1	CCN1CC[C-](C#N)CC1	1563.2
mercapto	N#CC1CCN(S)CC1	N#C[C-]1CCN(S)CC1	1543.3
benzyl	N#CC1CCN(Cc2ccccc2)CC1	N#C[C-]1CCN(Cc2ccccc2)CC1	1556.5